## Geometry (calculated, isolated molecules, Å, at the energy minimum)

22
C9H10FNS
H 0.649 -1.176 1.851
H 3.316 2.423 1.534
N 2.577 0.801 0.422
H 2.357 2.881 0.120
C -1.616 -1.311 0.574
H -3.726 -1.670 0.239
H -1.650 -1.603 1.616
C -2.783 -1.356 -0.185
C 1.425 0.563 0.894
S 0.419 1.823 1.655
C 3.085 2.158 0.499
C 0.852 -0.831 0.836
H 3.996 2.234 -0.087
C -0.409 -0.904 0.013
H -0.681 1.066 1.745
H 1.632 -1.461 0.410
C -0.382 -0.539 -1.334
C -2.716 -0.985 -1.513
H 0.551 -0.216 -1.777
C -1.534 -0.577 -2.107
H -1.528 -0.298 -3.150
F -3.834 -1.020 -2.255

Structure: C/N=C(\S)Cc1ccc(F)cc1

27
C12H12FNO
C -2.743 -2.498 0.303
H 3.198 -0.430 0.084
H -3.289 -1.622 0.614
F 3.477 3.956 0.958
H -0.136 0.558 -2.035
C 0.684 1.671 0.930
H 1.119 -1.681 0.686
H -2.343 -3.576 -1.603
C 1.311 0.478 0.553
H -2.684 -1.796 -1.792
H -2.958 -3.409 0.840
C 3.435 1.658 0.480
C -1.505 0.201 -0.553
H 0.935 3.772 1.359
C -2.372 -2.601 -1.142
O -2.529 0.561 0.002
H -0.376 1.679 1.143
H -0.626 -3.095 0.120
C -0.676 -0.952 -0.060
C -1.306 -2.289 -0.118
N -1.061 0.762 -1.707
C 2.695 0.490 0.352
H -1.510 1.606 -2.017
C 2.772 2.820 0.828
H 4.503 1.676 0.320
C 1.409 2.848 1.063
C 0.577 -0.787 0.395

Structure: NC(=O)/C(=C\c1ccc(F)cc1)C1CC1

26
C8H13N3OS
C 1.179 -1.349 -1.879
C 0.260 -0.213 -2.317
O -1.725 1.072 2.809
N -0.714 0.190 -1.307
C 2.215 -0.991 -0.821
H 0.780 -0.972 0.817
C -1.538 1.664 0.439
N -1.752 -1.134 2.730
H -1.849 -0.059 4.558
H -0.983 -0.581 -0.708
C -0.407 1.351 -0.541
N -1.667 -0.635 1.422
H 2.393 -0.437 1.255
C 1.642 -0.406 0.465
H 1.695 -1.735 -2.761
C -1.647 0.652 1.521
H 0.846 0.665 -2.595
S 1.225 1.354 0.372
H -0.309 2.201 -1.217
H -1.358 2.630 0.905
H -0.282 -0.532 -3.209
H 0.551 -2.166 -1.509
C -1.783 -0.096 3.486
H -2.477 1.711 -0.115
H 2.938 -0.284 -1.233
H 2.767 -1.899 -0.564

Structure: c1nnc(C[C@@H]2NCCCCS2)o1